Calculated conformers (gas phase, atoms numbered as in the SMILES, hydrogens last, machine-learned potential, ±0.1 kcal/mol)

CO[C@@H]1C[C@H]2CCCC[C@H]2C1

| conformer | shape | relative energy (kcal/mol) |
| --- | --- | --- |
| 1 | C1-O2-C3-C4 -167°; C4 on C5 equatorial; C11 on C10 axial | 0.00 |
| 2 | C1-O2-C3-C4 -174°; C4 on C5 axial; C11 on C10 equatorial | 0.03 |
| 3 | C1-O2-C3-C4 68°; C4 on C5 equatorial; C11 on C10 axial | 2.53 |
| 4 | C1-O2-C3-C4 -173° | 3.47 |
| 5 | C1-O2-C3-C4 -71° | 3.85 |

COc1cc(N)n[nH]1

| conformer | shape | relative energy (kcal/mol) |
| --- | --- | --- |
| 1 | C1-O2-C3-C4 0°; C4-C5-N6-H13 -169° | 0.00 |
| 2 | C1-O2-C3-C4 178°; C4-C5-N6-H13 42° | 2.83 |

NC[C@@H]1[C@@H]2[C@H](B(O)O)[C@H]12

| conformer | shape | relative energy (kcal/mol) |
| --- | --- | --- |
| 1 | H10-N1-C2-C3 44°; N1-C2-C3-C4 118°; C4-C5-B6-O7 -81°; C5-B6-O7-H17 9°; C5-B6-O8-H18 178°; hydrogen bond O7-H···N1 1.82 Å | 0.00 |
| 2 | H10-N1-C2-C3 -166°; N1-C2-C3-C4 -45°; C4-C5-B6-O7 10°; C5-B6-O7-H17 -13°; C5-B6-O8-H18 3°; hydrogen bond O7-H···N1 1.89 Å | 2.44 |
| 3 | H10-N1-C2-C3 -65°; N1-C2-C3-C4 145°; C4-C5-B6-O7 57°; C5-B6-O7-H17 -6°; C5-B6-O8-H18 -176° | 3.83 |

Clc1ccc([C@@H](Cl)CCBr)cc1

| conformer | shape | relative energy (kcal/mol) |
| --- | --- | --- |
| 1 | C4-C5-C6-Cl7 127°; C5-C6-C8-C9 56°; C6-C8-C9-Br10 63° | 0.00 |
| 2 | C4-C5-C6-Cl7 123°; C5-C6-C8-C9 177°; C6-C8-C9-Br10 -63° | 0.21 |
| 3 | C4-C5-C6-Cl7 -63°; C5-C6-C8-C9 175°; C6-C8-C9-Br10 -179° | 1.39 |
| 4 | C4-C5-C6-Cl7 118°; C5-C6-C8-C9 59°; C6-C8-C9-Br10 179° | 1.53 |
| 5 | C4-C5-C6-Cl7 123°; C5-C6-C8-C9 68°; C6-C8-C9-Br10 -81° | 3.06 |

SN1CCC(Cl)CC1

| conformer | shape | relative energy (kcal/mol) |
| --- | --- | --- |
| 1 | H9-S1-N2-C3 64°; S1 on N2 equatorial; Cl6 on C5 axial | 0.00 |
| 2 | H9-S1-N2-C3 -65°; S1 on N2 equatorial; Cl6 on C5 equatorial | 0.11 |
| 3 | H9-S1-N2-C3 -66°; S1 on N2 axial; Cl6 on C5 equatorial | 1.60 |
| 4 | H9-S1-N2-C3 -67°; S1 on N2 axial; Cl6 on C5 axial | 1.85 |
| 5 | H9-S1-N2-C3 117°; S1 on N2 equatorial; Cl6 on C5 equatorial | 2.63 |

CSCC(=C=O)c1ccccc1

| conformer | shape | relative energy (kcal/mol) |
| --- | --- | --- |
| 1 | C1-S2-C3-C4 -62°; S2-C3-C4-C5 110°; C3-C4-C7-C8 177° | 0.00 |
| 2 | C1-S2-C3-C4 -64°; S2-C3-C4-C5 106°; C3-C4-C7-C8 6° | 0.01 |
| 3 | C1-S2-C3-C4 -176°; S2-C3-C4-C5 -99°; C3-C4-C7-C8 -12° | 1.20 |